Acidities of CC(=O)c1cccc2ccc(C(F)(F)F)cc12 (computed, gas phase, 298.15 K, machine-learned potential, ±3 kJ/mol):

ion formed: atom; deprotonation enthalpy (kJ/mol)
[CH2-]C(=O)c1cccc2ccc(C(F)(F)F)cc12: C; 1479